# Computed vibrations (gas phase, harmonic)

## Cc1ccsc1CO[C@]1(N(C)c2ncsn2)CCNC[C@@H]1CCO, C16H24N4O2S2

Vibrational wavenumbers, cm⁻¹: 27, 34, 44, 52, 58, 66, 76, 82, 105, 131, 136, 148, 176, 186, 197, 216, 224, 240, 272, 275, 286, 292, 336, 352, 358, 369, 387, 415, 432, 435, 488, 491, 505, 514, 534, 545, 582, 602, 614, 667, 671, 702, 715, 752, 761, 783, 816, 852, 853, 855, 857, 871, 884, 894, 904, 908, 928, 946, 949, 983, 997, 1010, 1033, 1056, 1062, 1073, 1076, 1093, 1102, 1104, 1124, 1141, 1153, 1160, 1189, 1192, 1196, 1200, 1210, 1242, 1260, 1262, 1277, 1294, 1320, 1324, 1329, 1337, 1349, 1365, 1386, 1393, 1397, 1416, 1418, 1420, 1427, 1434, 1448, 1464, 1483, 1486, 1490, 1491, 1493, 1495, 1503, 1504, 1506, 1512, 1514, 1522, 1572, 1599, 2954, 2968, 3001, 3036, 3040, 3041, 3055, 3078, 3086, 3089, 3094, 3099, 3100, 3106, 3117, 3123, 3128, 3133, 3167, 3204, 3229, 3251, 3544, 3840
Zero-point energy: 1048 kJ/mol
Entropy at 298.15 K (vibrations below 60 cm^-1 counted as 60): 680.2 J/(mol K)
Rotational constants (GHz): 0.278, 0.188, 0.156

## Cc1ccsc1[Si](C)(C)C, C8H14SSi

Vibrational wavenumbers, cm⁻¹: 25, 74, 98, 121, 144, 159, 167, 183, 193, 203, 214, 244, 292, 328, 419, 490, 556, 618, 641, 679, 690, 703, 703, 729, 768, 774, 851, 864, 864, 871, 896, 933, 1008, 1052, 1056, 1120, 1252, 1289, 1289, 1296, 1398, 1422, 1432, 1456, 1459, 1461, 1469, 1469, 1477, 1496, 1501, 1565, 3028, 3029, 3029, 3038, 3101, 3109, 3110, 3112, 3116, 3117, 3118, 3134, 3203, 3249
Zero-point energy: 514 kJ/mol
Entropy at 298.15 K (vibrations below 60 cm^-1 counted as 60): 478.0 J/(mol K)
Rotational constants (GHz): 1.407, 0.795, 0.607

## Cc1cn(C(=O)Nc2nnn(C(=O)O)n2)c2c1OCC2, C10H10N6O4

Vibrational wavenumbers, cm⁻¹: 16, 26, 54, 61, 96, 106, 120, 121, 136, 143, 182, 206, 236, 252, 274, 351, 367, 376, 420, 443, 473, 553, 572, 578, 598, 636, 655, 667, 680, 725, 749, 750, 758, 766, 793, 808, 869, 886, 940, 963, 994, 1004, 1026, 1068, 1080, 1100, 1126, 1175, 1196, 1200, 1218, 1222, 1246, 1258, 1280, 1310, 1323, 1346, 1374, 1405, 1418, 1426, 1441, 1479, 1491, 1499, 1516, 1521, 1576, 1580, 1635, 1672, 1803, 1920, 3020, 3045, 3057, 3072, 3110, 3135, 3152, 3277, 3639, 3647
Zero-point energy: 577 kJ/mol
Entropy at 298.15 K (vibrations below 60 cm^-1 counted as 60): 566.4 J/(mol K)
Rotational constants (GHz): 0.975, 0.145, 0.127

## Cc1cn(CCN(OC=O)[C@H](F)c2cc(C(F)F)c(Cl)[nH]2)cn1, C13H14ClF3N4O2

Vibrational wavenumbers, cm⁻¹: 16, 23, 27, 37, 50, 54, 64, 104, 114, 116, 122, 143, 157, 175, 189, 216, 235, 245, 273, 287, 304, 315, 336, 390, 395, 457, 462, 484, 507, 540, 592, 601, 604, 640, 658, 675, 697, 701, 724, 736, 764, 795, 837, 838, 863, 867, 936, 967, 982, 1010, 1016, 1031, 1055, 1059, 1060, 1067, 1079, 1091, 1114, 1134, 1136, 1146, 1195, 1198, 1242, 1249, 1265, 1318, 1324, 1336, 1373, 1377, 1390, 1393, 1396, 1405, 1414, 1419, 1430, 1451, 1453, 1477, 1485, 1486, 1491, 1499, 1544, 1571, 1613, 1645, 1794, 3046, 3047, 3052, 3059, 3099, 3106, 3112, 3116, 3119, 3132, 3252, 3267, 3273, 3577
Zero-point energy: 723 kJ/mol
Entropy at 298.15 K (vibrations below 60 cm^-1 counted as 60): 657.7 J/(mol K)
Rotational constants (GHz): 0.474, 0.112, 0.106